Computed geometry and vibrations (isolated molecules, Å, at the energy minimum)

COC(=O)[C@H](NC(=O)c1ccccc1)S(C)(=O)=O, C11H13NO5S

Vibrational wavenumbers, cm⁻¹: 27, 33, 37, 57, 82, 86, 104, 147, 155, 179, 191, 199, 220, 239, 276, 294, 326, 347, 371, 409, 413, 467, 482, 518, 570, 585, 622, 625, 682, 701, 719, 732, 801, 811, 823, 864, 881, 950, 962, 972, 989, 998, 1015, 1018, 1025, 1048, 1101, 1122, 1173, 1176, 1186, 1196, 1202, 1214, 1230, 1267, 1308, 1331, 1350, 1355, 1368, 1388, 1450, 1466, 1481, 1482, 1499, 1505, 1520, 1546, 1630, 1652, 1730, 1795, 3065, 3074, 3104, 3161, 3171, 3182, 3189, 3190, 3196, 3200, 3209, 3216, 3593
Zero-point energy: 149.1 kcal/mol
Entropy at 298.15 K (vibrations below 60 cm^-1 counted as 60): 572.6 J/(mol K)
Rotational constants (GHz): 0.724, 0.212, 0.191

31
C11H13NO5S
C 2.6858 3.9093 0.9613
H -0.1053 3.6309 -0.9528
O -0.8842 -3.2335 -1.7831
C -0.1190 -2.3538 -1.1613
C -0.1929 -4.4025 -2.2548
C -2.5756 -0.4210 1.5441
H 3.5139 2.3252 2.1507
H 0.2592 -4.9235 -1.4160
C 1.7727 1.6839 1.0793
C 2.7341 2.6127 1.4606
C 1.6687 4.2823 0.0872
H -1.6029 -0.7740 -1.3543
H -3.3125 -0.7854 2.2567
O -1.3868 1.5032 -0.6786
N -0.0443 -0.2152 -0.0870
H 0.9040 -0.5308 0.0490
C -0.3180 1.1165 -0.2356
S -2.0140 -1.8731 0.7142
O -1.1629 -2.6128 1.6003
H 0.5763 -4.1175 -2.9663
H 1.6298 5.2906 -0.2991
H -0.9536 -5.0120 -2.7255
C 0.7011 3.3606 -0.2866
H -3.0282 0.2509 0.8208
O -3.1383 -2.5026 0.0937
C 0.7550 2.0552 0.2003
H -1.7441 0.0495 2.0585
C -0.9359 -1.1989 -0.6046
O 1.0750 -2.4301 -1.0246
H 1.8072 0.6868 1.4968
H 3.4356 4.6291 1.2568

COC(=O)[C@H](O)NC(=O)c1ccccc1, C10H11NO4

Vibrational wavenumbers, cm⁻¹: 29, 40, 52, 80, 111, 142, 154, 178, 198, 227, 301, 343, 374, 397, 410, 430, 448, 485, 525, 557, 623, 626, 699, 705, 733, 791, 815, 861, 865, 948, 963, 996, 1011, 1013, 1020, 1048, 1073, 1101, 1126, 1163, 1176, 1186, 1198, 1222, 1286, 1299, 1312, 1331, 1352, 1370, 1445, 1480, 1482, 1497, 1506, 1522, 1553, 1630, 1653, 1718, 1802, 3068, 3107, 3153, 3182, 3185, 3189, 3199, 3208, 3214, 3666, 3781
Zero-point energy: 128.1 kcal/mol
Entropy at 298.15 K (vibrations below 60 cm^-1 counted as 60): 499.0 J/(mol K)
Rotational constants (GHz): 1.491, 0.294, 0.292

26
C10H11NO4
C 0.3813 -2.1757 -1.5302
H 1.1649 -0.0363 -2.6688
N -0.8510 -0.1722 -1.0019
C -2.0971 1.8582 2.5488
O 0.3152 -0.2592 -3.0661
O 1.5333 -2.3913 -2.1581
H -1.2707 -1.3852 -2.6007
H 1.7365 -4.4057 -1.6977
H 0.5953 3.9068 2.7568
H -1.6158 3.5329 3.7995
H 1.3619 2.4150 0.9192
C -0.0384 3.1043 2.4076
C 2.2956 -3.4778 -1.6172
H -1.7978 0.1580 -0.9909
H -3.0544 1.6806 3.0172
O -0.0549 -2.8540 -0.6380
O 1.2718 0.2021 -0.3798
C 0.0778 0.3978 -0.1912
C 0.3931 2.2800 1.3777
H 2.5235 -3.2834 -0.5726
H -2.2948 0.2146 1.1865
C -1.2838 2.8946 2.9932
C -0.4294 1.2539 0.9161
C -1.6737 1.0399 1.5076
C -0.3899 -0.9787 -2.1074
H 3.2017 -3.5193 -2.2095

COC(=O)[C@H](S)NC(=O)c1ccccc1, C10H11NO3S

Vibrational wavenumbers, cm⁻¹: 30, 41, 48, 72, 91, 124, 152, 174, 187, 208, 259, 280, 296, 345, 375, 409, 426, 463, 519, 574, 618, 625, 680, 702, 719, 724, 808, 819, 863, 873, 887, 949, 994, 996, 1013, 1018, 1044, 1049, 1100, 1119, 1173, 1176, 1186, 1201, 1210, 1231, 1268, 1313, 1331, 1354, 1390, 1481, 1484, 1498, 1507, 1522, 1551, 1630, 1653, 1718, 1791, 2692, 3071, 3120, 3156, 3180, 3188, 3191, 3198, 3208, 3215, 3618
Zero-point energy: 124.6 kcal/mol
Entropy at 298.15 K (vibrations below 60 cm^-1 counted as 60): 515.2 J/(mol K)
Rotational constants (GHz): 1.211, 0.255, 0.221

26
C10H11NO3S
C -0.8817 -0.5595 4.2136
C 0.5803 0.4886 -2.7275
O 1.6893 0.1585 -2.3889
H -1.4605 0.2672 -2.0958
C -0.5484 0.7473 -1.7514
H -1.4643 -0.3382 5.0964
H 0.7683 0.7112 -5.9147
C -0.5541 -0.3818 1.8319
C 1.0364 -1.5908 3.1835
H 1.1919 -1.3887 1.0611
H 0.8256 0.1409 -0.3123
C 0.2909 -1.3014 4.3208
H 1.5983 -0.5241 -4.9258
H 1.9398 -2.1784 3.2616
O -2.2299 0.4758 0.3732
H -1.8833 2.4353 -0.8832
N -0.1638 0.2124 -0.4844
C -1.3059 -0.1058 2.9726
O 0.1960 0.6822 -3.9833
S -0.8629 2.5579 -1.7423
H -2.2177 0.4632 2.8630
H 0.6192 -1.6586 5.2865
C 1.2320 0.4980 -4.9597
C -1.0652 0.1381 0.5300
C 0.6170 -1.1319 1.9405
H 2.0528 1.1825 -4.7654

COC(=O)CNC(=O)c1ccccc1, C10H11NO3

Vibrational wavenumbers, cm⁻¹: 22, 42, 60, 67, 114, 148, 169, 182, 210, 246, 283, 355, 406, 411, 456, 495, 547, 593, 625, 664, 701, 710, 720, 813, 863, 869, 947, 952, 996, 1013, 1018, 1024, 1030, 1049, 1099, 1121, 1175, 1187, 1193, 1209, 1219, 1243, 1252, 1298, 1330, 1354, 1413, 1481, 1484, 1498, 1498, 1508, 1525, 1559, 1630, 1653, 1726, 1795, 3053, 3070, 3091, 3154, 3180, 3187, 3188, 3198, 3207, 3214, 3632
Zero-point energy: 125.0 kcal/mol
Entropy at 298.15 K (vibrations below 60 cm^-1 counted as 60): 486.9 J/(mol K)
Rotational constants (GHz): 2.017, 0.278, 0.247

25
C10H11NO3
O 1.1860 -1.2267 -3.7558
C -0.9122 0.9169 1.4343
C -0.5616 -0.0964 3.5966
O 1.7434 -1.7059 -1.6337
C 0.0450 -0.0628 -2.0727
H -1.8456 3.0220 3.9219
C -1.4665 2.1303 3.4436
C -0.4933 -0.1642 2.2097
H -0.2468 -0.9421 4.1911
H 3.1534 -1.8850 -3.8430
C -1.4073 2.0605 2.0584
C -1.0433 1.0520 4.2149
H -1.0952 1.1033 5.2933
H 2.1147 -2.1866 -5.2646
N -0.0797 -0.0162 -0.6430
H -0.1399 -1.0746 1.7451
H -1.7417 2.8794 1.4383
H 1.9294 -3.1654 -3.7821
O -1.5353 1.6961 -0.7284
C 1.0844 -1.0899 -2.4341
H 0.5859 -0.5531 -0.1142
C 2.1657 -2.1837 -4.1828
H 0.3399 0.9045 -2.4851
C -0.8779 0.9119 -0.0613
H -0.9014 -0.3243 -2.5464